Computed reaction energies (isolated molecules, 298.15 K, ±3 kJ/mol)

| reaction | type | heat of reaction (kJ/mol) |
| --- | --- | --- |
| OB(O)COC=CC(F)(F)F + hydrogen chloride, Cl -> OB(O)COCC(Cl)C(F)(F)F | addition of hydrogen chloride to the C=C bond | -29.4 |
| OB(O)COC=CC(F)(F)F + hydrogen bromide, Br -> OB(O)COC(Br)CC(F)(F)F | addition of hydrogen bromide to the C=C bond | -71.8 |